**Computed reaction thermochemistry (gas phase, 298.15 K, ±0.019 to 0.04 eV)**

reaction	ΔH (eV)
O=C(CC(=O)[N+](=O)[O-])C1CC1 + C (methane) -> CCC(=O)[N+](=O)[O-] + O=CC1CC1 (formylcyclopropane)	0.317
O=C(CC(=O)[N+](=O)[O-])C1CC1 + CO (methanol) -> COC(O)(CC(=O)[N+](=O)[O-])C1CC1	-0.373
O=C(CC(=O)[N+](=O)[O-])C1CC1 + C (methane) -> CC(=O)C1CC1 (acetylcyclopropane) + CC(=O)[N+](=O)[O-]	0.004
O=C(CC(=O)[N+](=O)[O-])C1CC1 + [H][H] (hydrogen) -> CC(C)C(=O)CC(=O)[N+](=O)[O-]	-1.517
O=C(CC(=O)[N+](=O)[O-])C1CC1 + NO (hydroxylamine) -> O=C(CC(=NO)C1CC1)[N+](=O)[O-] + O (water)	-0.396
O=C(CC(=O)[N+](=O)[O-])C1CC1 + O (water) -> O=C(CC(O)(O)C1CC1)[N+](=O)[O-]	-0.215
O=C(CC(=O)[N+](=O)[O-])C1CC1 + CN (methylamine) -> CN=C(CC(=O)[N+](=O)[O-])C1CC1 + O (water)	-0.037
O=C(CC(=O)[N+](=O)[O-])C1CC1 + 3 [H][H] (hydrogen) -> NC(=O)CC(=O)C1CC1 + 2 O (water)	-5.585
CN(C=O)Cc1ccccc1 + OO (hydrogen peroxide) -> CN(Cc1ccccc1)C(=O)O + O (water)	-3.548
CN(C=O)Cc1ccccc1 + O[N+](=O)[O-] (nitric acid) -> CN(C=O)Cc1ccc([N+](=O)[O-])cc1 + O (water)	-1.318
CN(C=O)Cc1ccccc1 + ClCl (chlorine) -> O=CN(CCl)Cc1ccccc1 + Cl (hydrogen chloride)	-1.302
CN(C=O)Cc1ccccc1 + ClCl (chlorine) -> CN(C=O)C(Cl)c1ccccc1 + Cl (hydrogen chloride)	-1.268
CN(C=O)Cc1ccccc1 + ClCl (chlorine) -> CN(C=O)Cc1ccccc1Cl + Cl (hydrogen chloride)	-1.278
CN(C=O)Cc1ccccc1 + C (methane) -> CN(C)C=O (N,N-dimethylformamide) + Cc1ccccc1 (toluene)	0.192
CN(C=O)Cc1ccccc1 + ClCl (chlorine) -> CN(C=O)Cc1cccc(Cl)c1 + Cl (hydrogen chloride)	-1.276
CN(C=O)Cc1ccccc1 + O (water) -> CNCc1ccccc1 + O=CO (formic acid)	0.422
O=C(NCBr)c1ccccc1 + ClCl (chlorine) -> O=C(NCBr)c1cccc(Cl)c1 + Cl (hydrogen chloride)	-1.245
O=C(NCBr)c1ccccc1 + N (ammonia) -> NCNC(=O)c1ccccc1 + Br (hydrogen bromide)	0.056
O=C(NCBr)c1ccccc1 + Cl (hydrogen chloride) -> O=C(NCCl)c1ccccc1 + Br (hydrogen bromide)	0.094
O=C(NCBr)c1ccccc1 + O (water) -> NCBr + O=C(O)c1ccccc1 (benzoic acid)	0.028
O=C(NCBr)c1ccccc1 + ClCl (chlorine) -> O=C(NC(Cl)Br)c1ccccc1 + Cl (hydrogen chloride)	-1.102
O=C(NCBr)c1ccccc1 + C (methane) -> Cc1ccccc1 (toluene) + O=CNCBr	0.424
O=C(NCBr)c1ccccc1 + ClCl (chlorine) -> O=C(NCBr)c1ccc(Cl)cc1 + Cl (hydrogen chloride)	-1.258
O=C(NCBr)c1ccccc1 + O[N+](=O)[O-] (nitric acid) -> O=C(NCBr)c1ccccc1[N+](=O)[O-] + O (water)	-1.069
COC(=O)C(C#N)Cc1ccco1 + ClCl (chlorine) -> COC(=O)C(C#N)Cc1occc1Cl + Cl (hydrogen chloride)	-1.125
COC(=O)C(C#N)Cc1ccco1 + ClCl (chlorine) -> N#CC(Cc1ccco1)C(=O)OCCl + Cl (hydrogen chloride)	-1.183
COC(=O)C(C#N)Cc1ccco1 + ClCl (chlorine) -> COC(=O)C(Cl)(C#N)Cc1ccco1 + Cl (hydrogen chloride)	-0.965
COC(=O)C(C#N)Cc1ccco1 + C (methane) -> C#N (hydrogen cyanide) + COC(=O)C(C)Cc1ccco1	0.201
COC(=O)C(C#N)Cc1ccco1 + O (water) -> COC(=O)C(Cc1ccco1)C(N)=O	-0.951
COC(=O)C(C#N)Cc1ccco1 + O[N+](=O)[O-] (nitric acid) -> COC(=O)C(C#N)Cc1cc([N+](=O)[O-])co1 + O (water)	-1.154
COC(=O)C(C#N)Cc1ccco1 + C (methane) -> CC#N (acetonitrile) + COC(=O)CCc1ccco1	-0.087
COC(=O)C(C#N)Cc1ccco1 + O[N+](=O)[O-] (nitric acid) -> COC(=O)C(C#N)Cc1occc1[N+](=O)[O-] + O (water)	-1.219
O=[N+]([O-])CC=CCC(F)(F)F + Cl (hydrogen chloride) -> O=[N+]([O-])CCC(Cl)CC(F)(F)F	-0.601
O=[N+]([O-])CC=CCC(F)(F)F + C (methane) -> C=CC[N+](=O)[O-] + CCC(F)(F)F	0.140
O=[N+]([O-])CC=CCC(F)(F)F + ClCl (chlorine) -> O=[N+]([O-])CC=CC(Cl)C(F)(F)F + Cl (hydrogen chloride)	-1.026
O=[N+]([O-])CC=CCC(F)(F)F + Br (hydrogen bromide) -> O=[N+]([O-])CC(Br)CCC(F)(F)F	-0.709
O=[N+]([O-])CC=CCC(F)(F)F + 3 [H][H] (hydrogen) -> NCC=CCC(F)(F)F + 2 O (water)	-4.529
O=[N+]([O-])CC=CCC(F)(F)F + O (water) -> O=[N+]([O-])CC(O)CCC(F)(F)F	-0.587
O=[N+]([O-])CC=CCC(F)(F)F + [H][H] (hydrogen) -> O=[N+]([O-])CCCCC(F)(F)F	-1.326
O=[N+]([O-])CC=CCC(F)(F)F + C (methane) -> CCC=CC[N+](=O)[O-] + FC(F)F (fluoroform)	0.362
CC(=O)OC(N)(O)CO + ClCl (chlorine) -> CC(=O)OC(N)(O)C(O)Cl + Cl (hydrogen chloride)	-1.380
CC(=O)OC(N)(O)CO -> CC(=O)OC(N)=CO + O (water)	0.934
CC(=O)OC(N)(O)CO + ClCl (chlorine) -> NC(O)(CO)OC(=O)CCl + Cl (hydrogen chloride)	-0.983
CC(=O)OC(N)(O)CO -> CC(=O)OC(N)(O)C=O + [H][H] (hydrogen)	0.994
CC(=O)OC(N)(O)CO + C (methane) -> CC(=O)OC(N)O + CCO (ethanol)	0.334
CC(=O)OC(N)(O)CO + O (water) -> CC(=O)O (acetic acid) + NC(O)(O)CO	0.024
CCC#CCN + ClCl (chlorine) -> CC(Cl)C#CCN + Cl (hydrogen chloride)	-1.208
CCC#CCN + C (methane) -> C#CCN (aminomethylacetylene) + CCC (propane)	0.274
CCC#CCN + [H][H] (hydrogen) -> CCC=CCN	-1.704
CCC#CCN + ClCl (chlorine) -> CCC#CC(N)Cl + Cl (hydrogen chloride)	-1.379
CC(=O)NN1CCC(C(C)(C)C)CC1=O + ClCl (chlorine) -> CC(=O)NN1CCC(C(C)(C)CCl)CC1=O + Cl (hydrogen chloride)	-1.245
CC(=O)NN1CCC(C(C)(C)C)CC1=O + C (methane) -> CC (ethane) + CC(=O)NN1CCC(C(C)C)CC1=O	0.182
CC(=O)NN1CCC(C(C)(C)C)CC1=O + ClCl (chlorine) -> CC(=O)NN1CC(Cl)C(C(C)(C)C)CC1=O + Cl (hydrogen chloride)	-1.251
CC(=O)NN1CCC(C(C)(C)C)CC1=O + O (water) -> CC(=O)O (acetic acid) + CC(C)(C)C1CCN(N)C(=O)C1	0.097